# Enthalpies of isomers, calculated (isolated molecules, 298.15 K, machine-learned potential, ±0.2 kcal/mol)

## C8H13NO

isomer: enthalpy above the lowest of these (kcal/mol)
C=CC[C@@H]1C[N@]1CC(C)=O: 2.3
C=CC[C@@H]1C[N@@]1CC(C)=O: 0.0

## C14H12ClN

N#CC[C@H]1C=C[C@@H](c2ccc(Cl)cc2)C=C1: 0.0
N#CC[C@H]1C=C[C@H](c2ccc(Cl)cc2)C=C1: 0.9

## C15H21N5O2S

O=C(O)c1cc[nH]c1C[C@@H](S)[C@H]1CCC[C@H]1NCc1ncn[nH]1: 5.3
O=C(O)c1cc[nH]c1C[C@@H](S)[C@@H]1CCC[C@@H]1NCc1ncn[nH]1: 4.9
O=C(O)c1cc[nH]c1C[C@@H](S)[C@@H]1CCC[C@H]1NCc1ncn[nH]1: 0.0
O=C(O)c1cc[nH]c1C[C@@H](S)[C@H]1CCC[C@@H]1NCc1ncn[nH]1: 3.9

## C11H11NOS

C=C[C@@H](OC/C=C/C#N)c1cccs1: 0.0
C=C[C@@H](OC/C=C\C#N)c1cccs1: 0.4

## C10H12O3

CC[C@@H](O)/C=C/C(=O)c1ccco1: 0.4
CC[C@@H](O)/C=C\C(=O)c1ccco1: 0.0

## C10H11N2OP

C#Cc1ccncc1[P@@](C)C/C=N\O: 0.0
C#Cc1ccncc1[P@@](C)C/C=N/O: 0.6

## C16H18N4O4

CC[C@@](C)(c1nc(C(=O)c2ccoc2)co1)[C@](C)(N)c1nnco1: 0.0
CC[C@@](C)(c1nc(C(=O)c2ccoc2)co1)[C@@](C)(N)c1nnco1: 0.2

## C11H20ClNOS2

C[C@@H](CS)CN(C)[C@@H]1C[C@@H](S)[C@@H](Cl)[C@H]1C=O: 0.6
C[C@@H](CS)CN(C)[C@@H]1C[C@@H](S)[C@H](Cl)[C@H]1C=O: 0.0
C[C@@H](CS)CN(C)[C@@H]1C[C@@H](S)[C@H](Cl)[C@@H]1C=O: 2.6
C[C@@H](CS)CN(C)[C@@H]1C[C@@H](S)[C@@H](Cl)[C@@H]1C=O: 3.1